**Calculated vibrations (gas phase, harmonic)**

CN(C)[C@@H]1CC[C@@H]2[C@@H]3CCO[C@]3(C(=O)Nc3cncnn3)C[C@]21Br, C16H22BrN5O2

Frequencies (harmonic, cm-1): 19, 34, 40, 72, 82, 89, 104, 115, 139, 145, 151, 185, 190, 214, 225, 245, 250, 256, 279, 296, 336, 346, 360, 390, 396, 400, 455, 496, 505, 526, 538, 567, 601, 617, 636, 642, 660, 701, 738, 767, 780, 780, 791, 831, 851, 867, 898, 904, 927, 932, 953, 962, 983, 995, 998, 1019, 1031, 1043, 1054, 1058, 1070, 1095, 1099, 1111, 1116, 1121, 1143, 1150, 1158, 1172, 1191, 1194, 1200, 1214, 1221, 1231, 1245, 1257, 1264, 1275, 1291, 1296, 1314, 1321, 1323, 1326, 1332, 1337, 1355, 1382, 1392, 1392, 1395, 1413, 1441, 1458, 1464, 1473, 1488, 1498, 1499, 1500, 1510, 1514, 1518, 1524, 1534, 1576, 1606, 1749, 2873, 2930, 2936, 2985, 3003, 3053, 3064, 3072, 3082, 3089, 3090, 3091, 3109, 3126, 3128, 3135, 3138, 3140, 3149, 3216, 3236, 3554
Zero-point energy: 1001 kJ/mol
Entropy at 298.15 K (vibrations below 60 cm^-1 counted as 60): 639.4 J/(mol K)
Rotational constants (GHz): 0.441, 0.103, 0.097

C=Cc1ccc2cc(N(C)C)oc2c1, C12H13NO

Frequencies (harmonic, cm-1): 39, 68, 80, 134, 161, 203, 208, 240, 250, 290, 333, 367, 386, 430, 445, 518, 564, 569, 576, 660, 690, 704, 739, 764, 769, 836, 844, 880, 911, 925, 954, 957, 1010, 1016, 1057, 1085, 1129, 1144, 1149, 1173, 1180, 1219, 1248, 1277, 1284, 1318, 1340, 1390, 1403, 1448, 1461, 1468, 1476, 1497, 1505, 1510, 1524, 1529, 1622, 1654, 1669, 1678, 2985, 2992, 3096, 3106, 3142, 3150, 3158, 3167, 3176, 3198, 3207, 3245, 3274
Zero-point energy: 585 kJ/mol
Entropy at 298.15 K (vibrations below 60 cm^-1 counted as 60): 465.5 J/(mol K)
Rotational constants (GHz): 1.904, 0.362, 0.308

NC(=O)[C@@H]1CCC(=O)[C@@H](Cc2ccccc2)C1, C14H17NO2

Frequencies (harmonic, cm-1): 22, 28, 38, 52, 75, 101, 166, 199, 232, 250, 267, 311, 348, 374, 381, 412, 421, 468, 506, 515, 546, 582, 600, 618, 629, 699, 712, 724, 750, 785, 815, 828, 862, 876, 881, 918, 929, 960, 989, 990, 1005, 1018, 1049, 1051, 1076, 1087, 1092, 1108, 1136, 1151, 1160, 1172, 1194, 1199, 1225, 1232, 1268, 1294, 1310, 1316, 1334, 1343, 1346, 1360, 1366, 1384, 1407, 1414, 1480, 1485, 1488, 1490, 1512, 1533, 1629, 1631, 1653, 1755, 1769, 3002, 3028, 3037, 3048, 3054, 3055, 3077, 3102, 3118, 3124, 3165, 3171, 3186, 3194, 3207, 3608, 3743
Zero-point energy: 755 kJ/mol
Entropy at 298.15 K (vibrations below 60 cm^-1 counted as 60): 523.3 J/(mol K)
Rotational constants (GHz): 0.751, 0.325, 0.262